**Calculated bond lengths and angles (gas phase, atoms numbered as in the SMILES, hydrogens last)**

**C1Cc2nn[nH]c2CS1**

bond: length (Å)
C1-C2: 1.525
C2-C3: 1.489
C3:N4: 1.363
N4:N5: 1.301
N5:N6: 1.344
N6:C7: 1.353
C7-C8: 1.487
C8-S9: 1.814
S9-C1: 1.812
C7:C3: 1.370

angle: value (degrees)
C2-C1-S9: 112.7
C1-C2-C3: 109.7
C2-C3-N4: 125.1
C2-C3-C7: 126.1
N4-C3-C7: 108.7
C3-N4-N5: 109.1
N4-N5-N6: 107.1
N5-N6-C7: 111.5
N6-C7-C8: 126.9
N6-C7-C3: 103.7
C8-C7-C3: 129.4
C7-C8-S9: 110.0
C8-S9-C1: 98.9

**O=C(N[C@H]1CN[C@@H]2CCN[C@@H]2C1)OCc1nc(Cl)c(NO)s1**

bond: length (Å)
O1=C2: 1.208
C2-N3: 1.353
N3-C4: 1.452
C4-C5: 1.525
C5-N6: 1.453
N6-C7: 1.459
C7-C8: 1.527
C8-C9: 1.554
C9-N10: 1.472
N10-C11: 1.463
C11-C12: 1.520
C2-O13: 1.358
O13-C14: 1.426
C14-C15: 1.492
C15:N16: 1.299
N16:C17: 1.364
C17-Cl18: 1.715
C17:C19: 1.364
C19-N20: 1.397
N20-O21: 1.438
C19:S22: 1.723
C12-C4: 1.523
S22:C15: 1.729
C11-C7: 1.536

angle: value (degrees)
O1-C2-N3: 125.6
O1-C2-O13: 123.6
N3-C2-O13: 110.8
C2-N3-C4: 125.9
N3-C4-C5: 112.2
N3-C4-C12: 108.7
C5-C4-C12: 109.7
C4-C5-N6: 108.1
C5-N6-C7: 112.3
N6-C7-C8: 109.8
N6-C7-C11: 107.8
C8-C7-C11: 102.1
C7-C8-C9: 104.1
C8-C9-N10: 107.5

**CC(C)(C)c1cc(C(F)(F)Cl)c(CN)c(C#N)n1**

bond: length (Å)
C1-C2: 1.532
C2-C3: 1.532
C2-C4: 1.525
C2-C5: 1.519
C5:C6: 1.395
C6:C7: 1.388
C7-C8: 1.509
C8-F9: 1.345
C8-F10: 1.340
C8-Cl11: 1.770
C7:C12: 1.397
C12-C13: 1.515
C13-N14: 1.457
C12:C15: 1.400
C15-C16: 1.446
C16#N17: 1.158
C15:N18: 1.332
N18:C5: 1.335

angle: value (degrees)
C1-C2-C3: 109.5
C1-C2-C4: 109.4
C1-C2-C5: 108.3
C3-C2-C4: 109.3
C3-C2-C5: 108.4
C4-C2-C5: 112.0
C2-C5-C6: 123.4
C2-C5-N18: 115.7
C6-C5-N18: 120.9
C5-C6-C7: 119.8
C6-C7-C8: 118.3
C6-C7-C12: 120.3
C8-C7-C12: 121.3
C7-C8-F9: 111.0

**CC(=O)OC(=O)CC(=O)C(C)=O**

bond: length (Å)
C1-C2: 1.495
C2=O3: 1.201
C2-O4: 1.367
O4-C5: 1.396
C5=O6: 1.189
C5-C7: 1.500
C7-C8: 1.513
C8=O9: 1.207
C8-C10: 1.532
C10-C11: 1.495
C10=O12: 1.209

angle: value (degrees)
C1-C2-O3: 125.6
C1-C2-O4: 109.2
O3-C2-O4: 125.1
C2-O4-C5: 125.8
O4-C5-O6: 116.3
O4-C5-C7: 119.0
O6-C5-C7: 124.7
C5-C7-C8: 111.2
C7-C8-O9: 123.2
C7-C8-C10: 115.9
O9-C8-C10: 120.9
C8-C10-C11: 116.3
C8-C10-O12: 118.7
C11-C10-O12: 125.0

**COC(=O)CC(=O)/C=C\CC(C)C**

bond: length (Å)
C1-O2: 1.433
O2-C3: 1.340
C3=O4: 1.204
C3-C5: 1.506
C5-C6: 1.526
C6=O7: 1.214
C6-C8: 1.478
C8=C9: 1.343
C9-C10: 1.495
C10-C11: 1.537
C11-C12: 1.522
C11-C13: 1.523

angle: value (degrees)
C1-O2-C3: 114.5
O2-C3-O4: 123.8
O2-C3-C5: 110.7
O4-C3-C5: 125.4
C3-C5-C6: 111.5
C5-C6-O7: 120.3
C5-C6-C8: 115.5
O7-C6-C8: 124.1
C6-C8-C9: 124.8
C8-C9-C10: 126.8
C9-C10-C11: 112.6
C10-C11-C12: 109.6
C10-C11-C13: 111.5
C12-C11-C13: 110.9

**COC(=O)CC=C=CC(=O)O**

bond: length (Å)
C1-O2: 1.438
O2-C3: 1.330
C3=O4: 1.208
C3-C5: 1.514
C5-C6: 1.503
C6=C7: 1.306
C7=C8: 1.309
C8-C9: 1.495
C9=O10: 1.202
C9-O11: 1.335

angle: value (degrees)
C1-O2-C3: 114.8
O2-C3-O4: 123.4
O2-C3-C5: 111.4
O4-C3-C5: 125.2
C3-C5-C6: 111.4
C5-C6-C7: 122.1
C6-C7-C8: 175.0
C7-C8-C9: 122.3
C8-C9-O10: 121.0
C8-C9-O11: 117.4
O10-C9-O11: 121.6